Bond lengths and angles (calculated, isolated molecules, atoms numbered as in the SMILES, hydrogens last)

CS(=O)(=O)[C@H]1NC(=O)[C@@H]1OC(F)(F)F:

| bond | length (Å) |
| --- | --- |
| C1-S2 | 1.761 |
| S2=O3 | 1.433 |
| S2=O4 | 1.434 |
| S2-C5 | 1.799 |
| C5-N6 | 1.448 |
| N6-C7 | 1.376 |
| C7=O8 | 1.192 |
| C7-C9 | 1.548 |
| C9-O10 | 1.412 |
| O10-C11 | 1.344 |
| C11-F12 | 1.313 |
| C11-F13 | 1.331 |
| C11-F14 | 1.345 |
| C9-C5 | 1.552 |

| angle | value (degrees) |
| --- | --- |
| C1-S2-O3 | 108.9 |
| C1-S2-O4 | 108.9 |
| C1-S2-C5 | 104.3 |
| O3-S2-O4 | 120.3 |
| O3-S2-C5 | 107.6 |
| O4-S2-C5 | 105.7 |
| S2-C5-N6 | 109.9 |
| S2-C5-C9 | 115.8 |
| N6-C5-C9 | 87.8 |
| C5-N6-C7 | 96.1 |
| N6-C7-O8 | 133.9 |
| N6-C7-C9 | 90.7 |
| O8-C7-C9 | 135.4 |
| C7-C9-O10 | 111.9 |

c1nc2c(s1)C[C@H]1OCCC[C@H]1C2:

| bond | length (Å) |
| --- | --- |
| C1:N2 | 1.300 |
| N2:C3 | 1.377 |
| C3:C4 | 1.363 |
| C4:S5 | 1.718 |
| C4-C6 | 1.495 |
| C6-C7 | 1.523 |
| C7-O8 | 1.422 |
| O8-C9 | 1.429 |
| C9-C10 | 1.516 |
| C10-C11 | 1.532 |
| C11-C12 | 1.542 |
| C12-C13 | 1.531 |
| S5:C1 | 1.723 |
| C12-C7 | 1.528 |
| C13-C3 | 1.492 |

| angle | value (degrees) |
| --- | --- |
| N2-C1-S5 | 115.4 |
| C1-N2-C3 | 110.0 |
| N2-C3-C4 | 116.0 |
| N2-C3-C13 | 121.7 |
| C4-C3-C13 | 122.4 |
| C3-C4-S5 | 109.4 |
| C3-C4-C6 | 125.2 |
| S5-C4-C6 | 125.4 |
| C4-S5-C1 | 89.3 |
| C4-C6-C7 | 110.7 |
| C6-C7-O8 | 106.8 |
| C6-C7-C12 | 113.0 |
| O8-C7-C12 | 111.0 |
| C7-O8-C9 | 115.2 |